# Conformers of NC(=O)c1cnc(C(N)=O)nc1 (calculated, gas phase, atoms numbered as in the SMILES, hydrogens last, ±0.4 kJ/mol)

conformer  shape                                                                     relative energy (kJ/mol)
1          H13-N1-C2-O3 -7°; N1-C2-C4-C5 -165°; N6-C7-C8-N9 -1°; C7-C8-N9-H16 1°     0.0
2          H13-N1-C2-O3 -161°; N1-C2-C4-C5 -163°; N6-C7-C8-N9 180°; C7-C8-N9-H16 2°  2.7